Computed conformers (isolated molecules, atoms numbered as in the SMILES, hydrogens last, from a machine-learned potential, ±0.004 eV):

**C#C[C@@H](O)/C=C/C(=O)[C@@H]1CO1**

conformer: shape | relative energy (eV)
- 1: C2-C3-O4-H14 46°; C2-C3-C5-C6 -128°; C5-C6-C7-O8 5°; C6-C7-C9-C10 48° | 0.000
- 2: C2-C3-O4-H14 47°; C2-C3-C5-C6 -129°; C5-C6-C7-O8 174°; C6-C7-C9-C10 139° | 0.112
- 3: C2-C3-O4-H14 -40°; C2-C3-C5-C6 112°; C5-C6-C7-O8 169°; C6-C7-C9-C10 153° | 0.142
- 4: C2-C3-O4-H14 -50°; C2-C3-C5-C6 13°; C5-C6-C7-O8 175°; C6-C7-C9-C10 137° | 0.156
- 5: C2-C3-O4-H14 -170°; C2-C3-C5-C6 -118°; C5-C6-C7-O8 171°; C6-C7-C9-C10 143° | 0.171

**C#C[C@@H](O)/C=C/C(=O)[C@H]1CO1**

- 1: C2-C3-O4-H14 -42°; C2-C3-C5-C6 -121°; C5-C6-C7-O8 -3°; C6-C7-C9-C10 -46° | 0.000
- 2: C2-C3-O4-H14 56°; C2-C3-C5-C6 2°; C5-C6-C7-O8 -172°; C6-C7-C9-C10 -143° | 0.116
- 3: C2-C3-O4-H14 45°; C2-C3-C5-C6 -127°; C5-C6-C7-O8 -170°; C6-C7-C9-C10 -145° | 0.122
- 4: C2-C3-O4-H14 -52°; C2-C3-C5-C6 12°; C5-C6-C7-O8 -171°; C6-C7-C9-C10 -148° | 0.133
- 5: C2-C3-O4-H14 -42°; C2-C3-C5-C6 -122°; C5-C6-C7-O8 -175°; C6-C7-C9-C10 -136° | 0.134

**C#C[C@@H](O)/C=C\C(=O)[C@H]1CO1**

- 1: C2-C3-O4-H14 -164°; C2-C3-C5-C6 167°; C5-C6-C7-O8 14°; C6-C7-C9-C10 -51°; hydrogen bond O4-H···O8 2.00 Å | 0.000
- 2: C2-C3-O4-H14 61°; C2-C3-C5-C6 -65°; C5-C6-C7-O8 -23°; C6-C7-C9-C10 -46°; hydrogen bond O4-H···O8 1.86 Å | 0.001
- 3: C2-C3-O4-H14 -49°; C2-C3-C5-C6 91°; C5-C6-C7-O8 -13°; C6-C7-C9-C10 -46° | 0.047

**C#C[C@@H](O)/C=C\C(=O)CC**

- 1: C2-C3-O4-H13 -166°; C2-C3-C5-C6 166°; C5-C6-C7-O8 19°; C6-C7-C9-C10 178°; hydrogen bond O4-H···O8 1.98 Å | 0.000
- 2: C2-C3-O4-H13 62°; C2-C3-C5-C6 -72°; C5-C6-C7-O8 -16°; C6-C7-C9-C10 -177°; hydrogen bond O4-H···O8 1.82 Å | 0.018
- 3: C2-C3-O4-H13 -50°; C2-C3-C5-C6 91°; C5-C6-C7-O8 -12°; C6-C7-C9-C10 -178° | 0.072

**C#C[C@@H](O)/C=C\C(=O)CC=C**

- 1: C2-C3-O4-H14 -166°; C2-C3-C5-C6 165°; C5-C6-C7-O8 21°; C6-C7-C9-C10 -76°; C7-C9-C10-C11 115°; hydrogen bond O4-H···O8 2.00 Å | 0.000
- 2: C2-C3-O4-H14 -166°; C2-C3-C5-C6 165°; C5-C6-C7-O8 20°; C6-C7-C9-C10 174°; C7-C9-C10-C11 -126°; hydrogen bond O4-H···O8 2.00 Å | 0.002
- 3: C2-C3-O4-H14 -166°; C2-C3-C5-C6 164°; C5-C6-C7-O8 18°; C6-C7-C9-C10 67°; C7-C9-C10-C11 -115°; hydrogen bond O4-H···O8 2.00 Å | 0.008
- 4: C2-C3-O4-H14 61°; C2-C3-C5-C6 -71°; C5-C6-C7-O8 -17°; C6-C7-C9-C10 -173°; C7-C9-C10-C11 129°; hydrogen bond O4-H···O8 1.83 Å | 0.023
- 5: C2-C3-O4-H14 62°; C2-C3-C5-C6 -71°; C5-C6-C7-O8 -16°; C6-C7-C9-C10 178°; C7-C9-C10-C11 -127°; hydrogen bond O4-H···O8 1.83 Å | 0.023

**C#C[C@@H](O)/C=C/C(=O)Cl**

- 1: C2-C3-O4-H12 41°; C2-C3-C5-C6 -127°; C5-C6-C7-O8 -178° | 0.000
- 2: C2-C3-O4-H12 55°; C2-C3-C5-C6 1°; C5-C6-C7-O8 179° | 0.005
- 3: C2-C3-O4-H12 -52°; C2-C3-C5-C6 9°; C5-C6-C7-O8 178° | 0.030
- 4: C2-C3-O4-H12 38°; C2-C3-C5-C6 118°; C5-C6-C7-O8 179° | 0.045
- 5: C2-C3-O4-H12 42°; C2-C3-C5-C6 119°; C5-C6-C7-O8 1° | 0.059